Vibrations, computed (isolated molecules, harmonic)

**N=C(Cc1ccncc1)OCS, C8H10N2OS**

Harmonic vibrations (cm^-1): 18, 28, 73, 79, 135, 238, 267, 312, 327, 357, 382, 430, 507, 557, 603, 665, 678, 726, 760, 797, 820, 862, 863, 888, 916, 954, 983, 1006, 1006, 1011, 1066, 1092, 1106, 1119, 1193, 1237, 1244, 1274, 1305, 1309, 1355, 1370, 1418, 1446, 1469, 1475, 1534, 1612, 1651, 1708, 2713, 3059, 3104, 3105, 3174, 3175, 3176, 3191, 3194, 3514
Zero-point energy: 4.689 eV
Entropy at 298.15 K (vibrations below 60 cm^-1 counted as 60): 446.7 J/(mol K)
Rotational constants (GHz): 2.356, 0.340, 0.324

**C#CCNC(=O)OCC, C6H9NO2**

Harmonic vibrations (cm^-1): 28, 44, 84, 120, 165, 228, 263, 289, 319, 369, 450, 522, 593, 646, 673, 728, 788, 818, 892, 935, 960, 1066, 1078, 1148, 1184, 1191, 1261, 1304, 1306, 1387, 1404, 1434, 1480, 1496, 1509, 1530, 1557, 1795, 2176, 3053, 3071, 3073, 3114, 3128, 3134, 3142, 3463, 3642
Zero-point energy: 3.970 eV
Entropy at 298.15 K (vibrations below 60 cm^-1 counted as 60): 417.4 J/(mol K)
Rotational constants (GHz): 4.031, 0.714, 0.680

**C#CCNC(=O)OCC#N, C6H6N2O2**

Harmonic vibrations (cm^-1): 10, 45, 62, 90, 141, 223, 237, 307, 320, 354, 397, 412, 534, 615, 649, 685, 718, 785, 916, 938, 992, 1024, 1049, 1090, 1180, 1248, 1273, 1318, 1388, 1410, 1474, 1514, 1552, 1808, 2189, 2302, 3047, 3099, 3106, 3160, 3463, 3663
Zero-point energy: 3.149 eV
Entropy at 298.15 K (vibrations below 60 cm^-1 counted as 60): 430.5 J/(mol K)
Rotational constants (GHz): 4.327, 0.536, 0.528

**C#CCNC(=O)OCCN, C6H10N2O2**

Harmonic vibrations (cm^-1): 20, 56, 68, 102, 110, 155, 219, 241, 294, 309, 358, 409, 432, 507, 561, 646, 681, 725, 790, 850, 872, 916, 954, 1008, 1022, 1058, 1114, 1151, 1178, 1196, 1249, 1271, 1303, 1354, 1388, 1412, 1444, 1484, 1515, 1516, 1542, 1658, 1785, 2187, 3019, 3046, 3077, 3094, 3095, 3156, 3463, 3509, 3595, 3663
Zero-point energy: 4.453 eV
Entropy at 298.15 K (vibrations below 60 cm^-1 counted as 60): 445.8 J/(mol K)
Rotational constants (GHz): 3.356, 0.542, 0.504